# Tautomers (calculated, isolated molecules, 298.15 K, ±1.5 kJ/mol)

tautomer A: tautomer B | ΔH (A to B) (kJ/mol) | ΔG (A to B) (kJ/mol)
CC=C=CCC(C)=O: C=CC=CCC(C)=O | -55.8 | -53.7
CC=C=CCC(C)=O: C=C(O)CC=C=CC | 47.4 | 50.1
CC=C=CCC(C)=O: C=CC=CCC(=C)O | -9.0 | -4.3
CC=C=CCC(C)=O: C=CCC=CC(=C)O | -2.5 | 1.9